**Enthalpies of homolysis of COC(=O)COC(=O)NCC(C)C (calculated, gas phase, 298.15 K, ±0.6 kcal/mol)**

bond	radicals formed	enthalpy of homolysis (kcal/mol)
N-H	COC(=O)COC(=O)[N]CC(C)C + [H] (hydrogen atom)	106.9
C-N	COC(=O)CO[C]=O + CC(C)C[NH]	103.3
C-O	COC(=O)C[O] + CC(C)CN[C]=O	101.0
C-H	[CH2]C(C)CNC(=O)OCC(=O)OC + [H] (hydrogen atom)	101.0
C-H	[CH2]OC(=O)COC(=O)NCC(C)C + [H] (hydrogen atom)	99.8
C-O	C[O] (methoxy radical) + CC(C)CNC(=O)OC[C]=O	99.6
C-H	COC(=O)COC(=O)NC[C](C)C + [H] (hydrogen atom)	97.3
C-N	COC(=O)COC([NH])=O + [CH2]C(C)C	97.2
C-H	COC(=O)COC(=O)N[CH]C(C)C + [H] (hydrogen atom)	95.7
C-H	COC(=O)[CH]OC(=O)NCC(C)C + [H] (hydrogen atom)	91.5
C-C	CO[C]=O + [CH2]OC(=O)NCC(C)C	90.6
C-C	C[CH]CNC(=O)OCC(=O)OC + [CH3] (methyl radical)	89.2
C-O	[CH3] (methyl radical) + CC(C)CNC(=O)OCC([O])=O	88.6
C-O	[CH2]C(=O)OC + CC(C)CNC([O])=O	82.7
C-C	[CH2]NC(=O)OCC(=O)OC + C[CH]C (isopropyl radical)	82.6